**Isomers, computed (gas phase, 298.15 K, ±0.2 kcal/mol)**

C10H14O2:

| isomer | relative enthalpy (kcal/mol) |
| --- | --- |
| C=C/C=C(/C(C)=O)C(=O)C(C)C | 0.0 |
| C=C/C=C(\C(C)=O)C(=O)C(C)C | 0.8 |

C10H7F3N2O3:

| isomer | relative enthalpy (kcal/mol) |
| --- | --- |
| O=C(CC(F)(F)F)/N=C/c1ccc([N+](=O)[O-])cc1 | 0.0 |
| O=C(CC(F)(F)F)/N=C\c1ccc([N+](=O)[O-])cc1 | 3.5 |

C13H12N2S:

| isomer | relative enthalpy (kcal/mol) |
| --- | --- |
| C(=C\c1ccnc2c1CCC2)/c1cnsc1 | 0.0 |
| C(=C/c1ccnc2c1CCC2)/c1cnsc1 | 1.6 |

C7H11NO2:

| isomer | relative enthalpy (kcal/mol) |
| --- | --- |
| NCC/C=C/C(=O)CC=O | 0.0 |
| NCC/C=C\C(=O)CC=O | 2.6 |

C4H9BrO4S:

| isomer | relative enthalpy (kcal/mol) |
| --- | --- |
| CS(=O)(=O)[C@H](O)[C@@H](O)CBr | 0.0 |
| CS(=O)(=O)[C@H](O)[C@H](O)CBr | 1.4 |

C9H12O:

| isomer | relative enthalpy (kcal/mol) |
| --- | --- |
| C#CC[C@H]1CC[C@@H]1[C@@H]1CO1 | 0.0 |
| C#CC[C@H]1CC[C@@H]1[C@H]1CO1 | 0.2 |
| C#CC[C@H]1CC[C@H]1[C@H]1CO1 | 1.0 |
| C#CC[C@H]1CC[C@H]1[C@@H]1CO1 | 2.0 |